Calculated geometry (gas phase, Å, at the energy minimum)

26
C8H15BO2
H 0.754 1.169 -3.004
C 0.691 -1.636 -0.061
C -1.515 0.869 1.866
O 0.190 0.442 -3.268
C 1.202 -0.683 -1.147
C -0.275 0.314 1.238
C -1.638 1.201 3.151
C 1.494 0.688 -0.527
H 2.146 -1.089 -1.535
C -0.539 -1.071 0.640
H -1.362 -0.994 -0.079
H -0.531 1.430 -0.580
H 0.455 -2.607 -0.495
H -2.363 1.001 1.200
H 2.296 0.588 0.210
O -0.547 -1.691 -2.696
H -2.561 1.599 3.546
C 0.259 1.262 0.160
H -0.873 -1.749 1.427
H 1.481 -1.794 0.680
B 0.245 -0.620 -2.406
H 1.869 1.394 -1.276
H 0.484 2.232 0.607
H -0.812 1.080 3.840
H -1.042 -1.551 -3.506
H 0.491 0.215 2.015

Structure: C=C[C@@H]1CC[C@H](B(O)O)CC1

30
C9H17NO3
H 1.308 -0.193 1.580
O -0.339 3.023 0.478
O -2.081 -0.065 -1.284
C -0.849 -2.183 -0.928
H -0.809 -2.323 0.152
H -2.080 1.395 0.109
C -1.521 0.488 -0.110
C 0.414 -1.441 -1.367
H -1.607 -0.195 0.738
H -2.397 -1.709 -2.358
H -0.646 4.907 1.118
C 0.883 -0.375 -0.367
H 0.262 -0.967 -2.339
C 0.441 1.935 0.561
H -0.871 -3.178 -1.376
H 2.867 -1.850 0.575
H 0.074 3.830 2.347
C -0.049 0.839 -0.363
H -2.965 -1.834 -0.690
C -2.144 -1.480 -1.323
C 1.910 -2.046 1.076
H -0.032 1.285 -1.362
H 1.076 4.443 1.023
C 0.076 4.120 1.300
H 2.108 -2.250 2.126
H 1.225 -2.158 -1.496
O 1.418 1.890 1.270
H 1.482 -2.949 0.640
H 1.871 -0.027 -0.707
N 0.975 -0.935 0.980

Structure: CN[C@H]1CCCOC[C@H]1C(=O)OC

30
C9H17NO3
O 1.131 -2.494 0.067
H -0.371 -0.220 -2.714
H -1.745 2.344 -1.261
O -0.983 0.427 2.336
C 0.456 2.427 3.205
C -0.580 -2.081 -1.662
H 1.132 -0.792 -2.018
C 0.430 -1.682 0.981
H 1.641 0.005 0.473
C 0.060 -0.705 -1.838
H -1.524 -1.971 -1.124
H 1.044 -3.499 -1.650
C -0.174 0.224 -0.646
H -0.833 -2.510 -2.632
H -0.422 3.336 -1.909
H -0.264 -3.895 -0.529
H 0.874 -1.852 1.962
H -0.900 1.866 -2.737
N 0.238 1.581 -1.000
O 0.913 1.608 2.121
H 1.235 3.165 3.359
H 0.474 2.102 -0.166
H -0.485 2.905 2.946
H 0.314 1.824 4.098
C 0.329 -3.075 -0.947
C 0.069 0.616 1.779
C 0.581 -0.203 0.619
H -1.250 0.193 -0.406
H -0.625 -1.958 1.047
C -0.765 2.315 -1.755

Structure: CN[C@H]1CCCOC[C@@H]1C(=O)OC

32
C14H16O2
H -1.642 -2.852 0.403
H 4.805 0.265 -1.601
C -3.498 -0.790 0.942
C -1.453 -1.901 3.472
C 2.809 0.829 -1.076
C 3.845 1.311 -3.207
O -1.426 0.340 0.772
C 1.577 2.017 -2.784
H -0.214 0.807 2.415
O 0.518 1.569 -0.745
H -4.680 -0.820 -0.789
H 0.660 2.500 -3.089
H 2.613 2.364 -4.619
H -3.038 0.030 -0.938
H 2.852 0.375 -0.098
H -0.966 -2.789 3.849
C 2.672 1.935 -3.629
C -2.239 -0.415 1.666
H 4.698 1.252 -3.867
C 1.651 1.466 -1.507
H -2.498 0.211 2.528
C -3.750 -0.512 -0.334
H -4.214 -1.337 1.542
C 3.904 0.761 -1.935
C -0.891 -2.518 1.120
H 1.528 1.857 1.073
H -0.421 -3.388 1.573
C -1.510 -1.643 2.164
H -0.139 -1.965 0.556
H -1.901 -1.232 4.195
C -0.304 0.850 1.338
C 0.655 1.420 0.610

Structure: C=C[C@H](O/C=C\Oc1ccccc1)C(=C)C

48
C16H29N3
H -2.035 -1.946 0.905
H -0.443 -2.880 -1.463
C 2.640 -3.971 0.360
H -2.644 2.555 0.964
H 0.758 0.357 -0.271
H 2.671 3.445 0.103
C 0.011 2.700 0.332
H -0.439 4.661 -1.609
C -0.899 -0.898 -0.588
C 1.926 -3.321 -0.764
H -4.250 -0.884 0.362
H -3.431 0.266 -0.669
H 0.707 2.488 1.152
C -0.012 -2.078 -0.853
C 2.066 -3.723 -2.032
C -0.963 1.522 0.201
C -3.302 -0.362 0.218
H 2.947 -2.169 1.223
H 2.551 4.199 -1.490
C -2.229 -1.420 -0.032
C 2.063 -3.927 1.724
H -3.971 0.887 1.833
H 1.117 -3.417 1.846
C -2.070 1.670 1.251
H -1.431 1.588 -0.786
H -1.109 -0.460 -1.574
H 0.483 3.887 -2.898
N 3.247 -3.123 1.400
H 0.341 0.506 2.179
H -2.614 -2.160 -0.740
C -0.076 3.701 -1.980
H 1.199 2.102 -1.353
H 3.244 -4.822 0.079
H -2.627 -0.165 2.228
H 0.750 -0.957 1.606
C -3.027 0.491 1.455
H -0.943 3.093 -2.237
H 1.582 -3.198 -2.842
C -0.201 0.188 0.234
H -1.613 1.916 2.214
C 1.989 3.933 -0.594
C 0.806 3.033 -0.931
N 0.010 -0.265 1.612
H 1.641 4.859 -0.131
N 1.173 -2.185 -0.399
H 2.246 -4.751 2.398
H -0.542 3.597 0.632
H 2.703 -4.562 -2.273

Structure: C=C(/N=C/[C@H]1CCCC[C@@H](CC(C)C)[C@H]1N)[C@@H]1CN1

48
C16H29N3
H 1.296 0.443 -0.375
N -1.279 -0.379 -2.391
C 4.298 0.491 -0.623
H 3.855 -3.355 1.514
C -2.210 -0.490 2.967
H 5.105 -2.560 0.433
H -3.567 0.602 1.728
C -1.632 1.642 0.026
H -0.498 0.072 0.921
H 0.772 1.276 -3.238
C -4.316 -1.378 1.950
H -1.640 0.544 -2.590
H -2.753 -0.340 3.900
C -0.120 2.612 -1.799
H 2.217 -1.567 0.865
H 4.863 -0.618 1.651
C 3.267 -1.390 0.657
C -0.525 -0.392 -1.139
H -0.351 -1.451 -0.915
C -0.532 2.642 -0.329
H -2.449 1.750 -0.698
C 0.865 0.234 -1.356
C -1.230 0.170 0.112
C 3.517 -0.592 -0.570
N 4.085 -1.233 1.858
C 0.896 1.528 -2.183
C 4.222 -2.454 1.046
H -1.027 2.511 -2.402
H 1.308 -1.229 -2.940
H -2.109 -1.753 0.483
H 0.340 2.492 0.315
H -3.951 -2.405 2.009
H -5.011 -1.318 1.111
C -2.437 -0.707 0.455
H 4.777 0.880 0.263
H -4.870 -1.168 2.864
H -3.170 -0.633 -0.356
H -1.420 0.258 2.919
H 1.905 1.931 -2.079
H -0.909 3.641 -0.100
H 4.478 0.994 -1.561
H -2.054 1.925 0.992
C 1.741 -0.772 -2.051
N 2.913 -1.146 -1.721
H -2.074 -1.000 -2.333
H 0.304 3.578 -2.076
H -1.737 -1.474 3.011
C -3.153 -0.409 1.773

Structure: C=C(/N=C\[C@H]1CCCC[C@@H](CC(C)C)[C@H]1N)[C@H]1CN1